Enthalpies of isomers (computed, isolated molecules, 298.15 K)

**C11H16O (±0.2 kcal/mol)**

isomer: enthalpy above the lowest of these (kcal/mol)
- C=CC[C@@H](C=O)/C=C/C1CCC1: 0.0
- C=CC[C@@H](C=O)/C=C\C1CCC1: 1.2

**C9H18N2O3 (±0.2 kcal/mol)**

- CO[C@@]1(NN)C[C@H](C)C[C@H](C(C)=O)O1: 0.0
- CO[C@@]1(NN)C[C@@H](C)C[C@@H](C(C)=O)O1: 0.4
- CO[C@@]1(NN)C[C@H](C)C[C@@H](C(C)=O)O1: 1.5
- CO[C@@]1(NN)C[C@@H](C)C[C@H](C(C)=O)O1: 4.9

**C10H13NO (±0.5 kcal/mol)**

- OC[C@@H]1CCCc2cccnc21: 0.0
- N[C@@H]1C[C@@H](c2ccccc2)CO1: 8.8
- CC#CC1=CCC[C@@H]1NC(C)=O: 36.1
- CC#C[C@@H]1NC(=O)[C@H]1C1CCC1: 65.5
- CC[C@@H]1C[N@@]1Oc1ccccc1: 66.5

**C7H12OSi (±0.19 kcal/mol)**

- CO/C=C/C=C/C=C/[SiH3]: 0.0
- CO/C=C/C=C\C=C\[SiH3]: 1.3
- CO/C=C/C=C\C=C/[SiH3]: 3.0
- CO/C=C/C=C/C=C\[SiH3]: 3.1

**C11H20F2N4O (±0.8 kcal/mol)**

- CN[C@@H]1CO[C@@H](/N=C/N(C(F)F)[C@H]2CCCN2)C1: 0.0
- C[C@@]1(NO)CN[C@@H](/C=N/[C@@H]2CNC[C@H]2C(F)F)C1: 28.6

**C10H17F3O (±0.2 kcal/mol)**

- C[C@@H]1C[C@H](C)[C@@H](C)C[C@@H]1OC(F)(F)F: 0.0
- C[C@@H]1C[C@@H](C)[C@H](OC(F)(F)F)C[C@H]1C: 1.5
- C[C@@H]1C[C@@H](C)[C@@H](OC(F)(F)F)C[C@H]1C: 1.6
- C[C@@H]1C[C@@H](C)[C@@H](C)C[C@@H]1OC(F)(F)F: 1.7